Computed conformers (isolated molecules, atoms numbered as in the SMILES, hydrogens last, machine-learned potential, ±0.1 kcal/mol):

CS/C=C/OCCC(C)=O

conformer: shape | energy above the lowest (kcal/mol)
1: C1-S2-C3-C4 116°; C3-C4-O5-C6 2°; C4-O5-C6-C7 178°; O5-C6-C7-C8 -65°; C6-C7-C8-C9 119° | 0.00
2: C1-S2-C3-C4 -115°; C3-C4-O5-C6 -1°; C4-O5-C6-C7 178°; O5-C6-C7-C8 -66°; C6-C7-C8-C9 119° | 0.21
3: C1-S2-C3-C4 115°; C3-C4-O5-C6 0°; C4-O5-C6-C7 -179°; O5-C6-C7-C8 58°; C6-C7-C8-C9 41° | 0.75
4: C1-S2-C3-C4 116°; C3-C4-O5-C6 2°; C4-O5-C6-C7 178°; O5-C6-C7-C8 -58°; C6-C7-C8-C9 -39° | 0.80
5: C1-S2-C3-C4 -111°; C3-C4-O5-C6 2°; C4-O5-C6-C7 79°; O5-C6-C7-C8 179°; C6-C7-C8-C9 -177° | 0.90

CC(=O)CCSC(=O)CN(C)C

1: C1-C2-C4-C5 166°; C2-C4-C5-S6 -68°; C4-C5-S6-C7 -78°; C5-S6-C7-O8 0°; S6-C7-C9-N10 -112° | 0.00
2: C1-C2-C4-C5 -167°; C2-C4-C5-S6 69°; C4-C5-S6-C7 81°; C5-S6-C7-O8 0°; S6-C7-C9-N10 -113° | 0.15
3: C1-C2-C4-C5 170°; C2-C4-C5-S6 175°; C4-C5-S6-C7 76°; C5-S6-C7-O8 0°; S6-C7-C9-N10 116° | 0.39
4: C1-C2-C4-C5 94°; C2-C4-C5-S6 -174°; C4-C5-S6-C7 80°; C5-S6-C7-O8 1°; S6-C7-C9-N10 176° | 1.31
5: C1-C2-C4-C5 92°; C2-C4-C5-S6 -174°; C4-C5-S6-C7 78°; C5-S6-C7-O8 1°; S6-C7-C9-N10 111° | 1.40

O=Cc1ccc2cc(Cc3ccccc3)oc2c1

1: O1-C2-C3-C4 180°; C7-C8-C9-C10 0°; C8-C9-C10-C11 -94° | 0.00
2: O1-C2-C3-C4 1°; C7-C8-C9-C10 3°; C8-C9-C10-C11 87° | 0.09
3: O1-C2-C3-C4 -1°; C7-C8-C9-C10 -116°; C8-C9-C10-C11 63° | 0.79
4: O1-C2-C3-C4 -1°; C7-C8-C9-C10 113°; C8-C9-C10-C11 136° | 0.82
5: O1-C2-C3-C4 0°; C7-C8-C9-C10 -112°; C8-C9-C10-C11 -96° | 0.82

C#CCC/C(COC)=N/O

1: C2-C3-C4-C5 -180°; C3-C4-C5-C6 -180°; C4-C5-C6-O7 1°; C5-C6-O7-C8 180°; C5-N9-O10-H21 180° | 0.00
2: C2-C3-C4-C5 -179°; C3-C4-C5-C6 73°; C4-C5-C6-O7 4°; C5-C6-O7-C8 178°; C5-N9-O10-H21 179° | 0.02
3: C2-C3-C4-C5 58°; C3-C4-C5-C6 64°; C4-C5-C6-O7 15°; C5-C6-O7-C8 179°; C5-N9-O10-H21 -180° | 0.14
4: C2-C3-C4-C5 60°; C3-C4-C5-C6 -87°; C4-C5-C6-O7 -21°; C5-C6-O7-C8 171°; C5-N9-O10-H21 -178° | 1.07

N#C[C@@H]1CNC[C@H](S(N)(=O)=O)[C@@H]1Cl

1: C6-C7-S8-N9 -48°; C7-S8-N9-H21 -97°; C2 on C3 equatorial; S8 on C7 equatorial; Cl13 on C12 axial | 0.00
2: C6-C7-S8-N9 -161°; C7-S8-N9-H21 106°; C2 on C3 equatorial; S8 on C7 equatorial; Cl13 on C12 axial | 1.20
3: C6-C7-S8-N9 74°; C7-S8-N9-H21 108°; C2 on C3 equatorial; S8 on C7 equatorial; Cl13 on C12 axial | 1.29

OCCC(O)(O)C[SiH3]

1: H9-O1-C2-C3 170°; O1-C2-C3-C4 -63°; C2-C3-C4-O5 -53°; C3-C4-O5-H14 174°; C3-C4-O6-H15 -42°; hydrogen bond O6-H···O1 1.91 Å | 0.00
2: H9-O1-C2-C3 169°; O1-C2-C3-C4 -62°; C2-C3-C4-O5 67°; C3-C4-O5-H14 -42°; C3-C4-O6-H15 174°; hydrogen bond O5-H···O1 1.90 Å | 0.76
3: H9-O1-C2-C3 -169°; O1-C2-C3-C4 63°; C2-C3-C4-O5 -67°; C3-C4-O5-H14 41°; C3-C4-O6-H15 -168°; hydrogen bond O5-H···O1 1.90 Å | 0.79
4: H9-O1-C2-C3 46°; O1-C2-C3-C4 -72°; C2-C3-C4-O5 177°; C3-C4-O5-H14 -55°; C3-C4-O6-H15 -179°; hydrogen bond O1-H···O6 1.99 Å | 1.45
5: H9-O1-C2-C3 47°; O1-C2-C3-C4 -74°; C2-C3-C4-O5 -65°; C3-C4-O5-H14 57°; C3-C4-O6-H15 -179°; hydrogen bond O1-H···O6 1.99 Å | 1.63